**Bond dissociation enthalpies, calculated (isolated molecules, 298.15 K, some bonds left out, ±0.5 kcal/mol)**

CSCOC(=O)C(O)C(C)(C)C

bond	radicals formed	bond dissociation enthalpy (kcal/mol)
C-S	[CH3] + CC(C)(C)C(O)C(=O)OC[S]	73.2
C-S	C[S] + [CH2]OC(=O)C(O)C(C)(C)C	72.3
C-O	CSC[O] + CC(C)(C)C(O)[C]=O	97.1
C-C	CSCO[C]=O + CC(C)(C)[CH]O	89.8
C-O	CSCOC(=O)[CH]C(C)(C)C + [OH]	90.6
C-C	CSCOC(=O)[CH]O + C[C](C)C	72.2
C-C	CSCOC(=O)C(O)[C](C)C + [CH3]	86.9
C-H	[CH2]SCOC(=O)C(O)C(C)(C)C + [H]	95.0
C-H	CS[CH]OC(=O)C(O)C(C)(C)C + [H]	94.4
C-H	CSCOC(=O)[C](O)C(C)(C)C + [H]	84.6
O-H	CSCOC(=O)C([O])C(C)(C)C + [H]	109.5
C-H	[CH2]C(C)(C)C(O)C(=O)OCSC + [H]	101.9

CSCOC(=O)C(O)C(C)=O

bond	radicals formed	bond dissociation enthalpy (kcal/mol)
C-S	[CH3] + CC(=O)C(O)C(=O)OC[S]	74.6
C-S	C[S] + [CH2]OC(=O)C(O)C(C)=O	73.6
C-O	[CH2]SC + CC(=O)C(O)C([O])=O	83.1
C-O	CSC[O] + CC(=O)C(O)[C]=O	97.3
C-C	CSCO[C]=O + CC(=O)[CH]O	72.6
C-O	CSCOC(=O)[CH]C(C)=O + [OH]	88.7
C-C	CSCOC(=O)[CH]O + C[C]=O	68.1
C-C	CSCOC(=O)C(O)[C]=O + [CH3]	88.2
C-H	[CH2]SCOC(=O)C(O)C(C)=O + [H]	97.3
C-H	CS[CH]OC(=O)C(O)C(C)=O + [H]	95.6
C-H	CSCOC(=O)[C](O)C(C)=O + [H]	78.1
O-H	CSCOC(=O)C([O])C(C)=O + [H]	109.5
C-H	[CH2]C(=O)C(O)C(=O)OCSC + [H]	96.3